Conformers of N[C@@]1(/C=N\O)CNCC[C@]1(O)C(=O)OCC(F)(F)F, computed (gas phase, atoms numbered as in the SMILES, hydrogens last, machine-learned potential, ±0.1 kcal/mol)

conformer: shape | ΔE (kcal/mol)
1: H20-N1-C2-C3 44°; N1-C2-C3-N4 54°; C3-N4-O5-H23 -180°; C9-C10-O11-H31 154°; C9-C10-C12-O13 -139°; N1 on C2 equatorial; C3 on C2 axial; O11 on C10 axial; C12 on C10 equatorial; hydrogen bond N1-H···O13 2.26 Å; hydrogen bond O11-H···N1 2.02 Å | 0.00
2: H20-N1-C2-C3 -162°; N1-C2-C3-N4 41°; C3-N4-O5-H23 -18°; C9-C10-O11-H31 -126°; C9-C10-C12-O13 120°; N1 on C2 axial; C3 on C2 equatorial; O11 on C10 equatorial; C12 on C10 axial; hydrogen bond O5-H···N1 1.78 Å; hydrogen bond O11-H···O13 1.99 Å | 0.85
3: H20-N1-C2-C3 78°; N1-C2-C3-N4 41°; C3-N4-O5-H23 -18°; C9-C10-O11-H31 -127°; C9-C10-C12-O13 121°; N1 on C2 axial; C3 on C2 equatorial; O11 on C10 equatorial; C12 on C10 axial; hydrogen bond O5-H···N1 1.77 Å; hydrogen bond O11-H···O13 1.99 Å | 0.86
4: H20-N1-C2-C3 78°; N1-C2-C3-N4 41°; C3-N4-O5-H23 -18°; C9-C10-O11-H31 -132°; C9-C10-C12-O13 124°; N1 on C2 axial; C3 on C2 equatorial; O11 on C10 equatorial; C12 on C10 axial; hydrogen bond N1-H···N7 2.28 Å; hydrogen bond O5-H···N1 1.77 Å; hydrogen bond O11-H···O13 1.99 Å | 1.50
5: H20-N1-C2-C3 -175°; N1-C2-C3-N4 -43°; C3-N4-O5-H23 176°; C9-C10-O11-H31 -159°; C9-C10-C12-O13 -25°; N1 on C2 equatorial; C3 on C2 axial; O11 on C10 axial; C12 on C10 equatorial; hydrogen bond N1-H···O5 2.13 Å | 3.28